**Tautomeric equilibria, computed (gas phase, 298.15 K, from a machine-learned potential, ±3 kJ/mol)**

tautomer A: tautomer B | ΔH (A to B) (kJ/mol) | ΔG (A to B) (kJ/mol)
- O=C(Nc1ccccc1)c1c[nH]nn1: OC(=Nc1ccccc1)c1cn[nH]n1 | 49.8 | 49.5
- O=C(Nc1ccccc1)c1c[nH]nn1: OC(=Nc1ccccc1)c1cnn[nH]1 | 58.9 | 57.5
- O=C(Nc1ccccc1)c1c[nH]nn1: O=C(Nc1ccccc1)c1cnn[nH]1 | 13.9 | 12.8
- O=C(Nc1ccccc1)c1c[nH]nn1: OC(=Nc1ccccc1)c1c[nH]nn1 | 59.7 | 58.7
- O=C(Nc1ccccc1)c1ccc2cccnc2c1: OC(=Nc1ccccc1)c1ccc2cccnc2c1 | 41.9 | 41.8
- O=C(Nc1ccccc1)c1ccc2nccc(OCCO)c2c1: OCCOc1ccnc2ccc(C(O)=Nc3ccccc3)cc12 | 39.3 | 39.2
- O=C(Nc1ccccc1)c1ccc[nH]1: OC(Nc1ccccc1)=C1C=CC=N1 | 92.9 | 94.5
- O=C(Nc1ccccc1)c1ccc[nH]1: OC(=Nc1ccccc1)C1C=CC=N1 | 136.6 | 136.8
- O=C(Nc1ccccc1)c1ccc[nH]1: OC(=Nc1ccccc1)c1ccc[nH]1 | 48.6 | 48.2
- O=C(Nc1ccccc1)c1ccc[nH]1: O=C(Nc1ccccc1)C1C=CC=N1 | 74.9 | 75.5
- O=C(Nc1ccccc1)c1ccnc2c1CCS2: OC(=Nc1ccccc1)c1ccnc2c1CCS2 | 43.8 | 43.4
- O=C(Nc1ccccc1)c1ccncc1NO: O=NC1C=NC=CC1C(=O)Nc1ccccc1 | 153.1 | 151.0
- O=C(Nc1ccccc1)c1ccncc1NO: O=C(Nc1ccccc1)C1C=CN=CC1=NO | 69.5 | 68.7
- O=C(Nc1ccccc1)c1ccncc1NO: ON=C1C=NC=CC1=C(O)Nc1ccccc1 | 75.0 | 74.6
- O=C(Nc1ccccc1)c1ccncc1NO: ONc1cnccc1C(O)=Nc1ccccc1 | 40.7 | 40.4
- O=C(Nc1ccccc1)c1cncc(NO)c1: ONc1cncc(C(O)=Nc2ccccc2)c1 | 42.5 | 41.4
- O=C(Nc1ccccc1)n1nnnc1C=CC(O)c1ccccc1: OC(=Nc1ccccc1)n1nnnc1C=CC(O)c1ccccc1 | 69.7 | 69.9